Reaction enthalpies from bond strengths (calculated, gas phase, 298.15 K, bond dissociation enthalpies in kJ/mol, ±2 kJ/mol)

O=[N+]([O-])CO[SiH2][N+](=O)[O-] + S -> O=[N+]([O-])[SiH2]OCS + O=[NH+][O-]; broken C-N in O=[N+]([O-])CO[SiH2][N+](=O)[O-] 256.1, S-H in S 380.5; formed C-S in O=[N+]([O-])[SiH2]OCS 313.5, N-H in O=[NH+][O-] 294.5; ΔH 636.6 - 608.0 = 28.6 kJ/mol